## Isomers, computed (gas phase, 298.15 K, from a machine-learned potential, ±0.2 kcal/mol)

### C5H9NO2

| isomer | enthalpy above the lowest of these (kcal/mol) |
| --- | --- |
| CCC/C=C/[N+](=O)[O-] | 0.0 |
| CCC/C=C\[N+](=O)[O-] | 2.3 |

### C14H15ClO2

| isomer | enthalpy above the lowest of these (kcal/mol) |
| --- | --- |
| COC(=O)[C@H]1C=CCC[C@@H]1c1ccc(Cl)cc1 | 0.0 |
| COC(=O)[C@H]1C=CCC[C@H]1c1ccc(Cl)cc1 | 1.0 |